Calculated enthalpies of homolysis of CC(C)COC(=O)CCO (isolated molecules, 298.15 K, ±0.5 kcal/mol)

bond,radicals formed,enthalpy of homolysis (kcal/mol)
C-C,[CH3] + C[CH]COC(=O)CCO,89.6
C-C,C[CH]C + [CH2]OC(=O)CCO,88.8
C-O,[CH2]C(C)C + [O]C(=O)CCO,92.1
C-O,CC(C)C[O] + O=[C]CCO,101.3
C-C,CC(C)CO[C]=O + [CH2]CO,95.9
C-C,[CH2]C(=O)OCC(C)C + [CH2]O,85.6
C-O,[CH2]CC(=O)OCC(C)C + [OH],96.5
C-H,[CH2]C(C)COC(=O)CCO + [H],102.0
C-H,C[C](C)COC(=O)CCO + [H],97.5
C-H,CC(C)[CH]OC(=O)CCO + [H],98.7
C-H,CC(C)COC(=O)[CH]CO + [H],96.4
C-H,CC(C)COC(=O)C[CH]O + [H],94.9
O-H,CC(C)COC(=O)CC[O] + [H],107.9